Conformers (computed, gas phase, atoms numbered as in the SMILES, hydrogens last, ±0.1 kcal/mol)

FC(F)c1ccc(/C=N\c2nccnn2)cc1

{"conformer": "1", "shape": "F1-C2-C4-C5 26°; C6-C7-C8-N9 149°; C8-N9-C10-N11 118°", "relative_energy_kcal_per_mol": 0.00}
{"conformer": "2", "shape": "F1-C2-C4-C5 153°; C6-C7-C8-N9 -148°; C8-N9-C10-N11 75°", "relative_energy_kcal_per_mol": 0.14}
{"conformer": "3", "shape": "F1-C2-C4-C5 159°; C6-C7-C8-N9 32°; C8-N9-C10-N11 76°", "relative_energy_kcal_per_mol": 0.22}
{"conformer": "4", "shape": "F1-C2-C4-C5 144°; C6-C7-C8-N9 -33°; C8-N9-C10-N11 119°", "relative_energy_kcal_per_mol": 0.26}

CC(=O)Oc1cc(C(N)=O)on1

{"conformer": "1", "shape": "C1-C2-O4-C5 -180°; C2-O4-C5-C6 -1°; C6-C7-C8-N9 180°; C7-C8-N9-H17 1°", "relative_energy_kcal_per_mol": 0.00}
{"conformer": "2", "shape": "C1-C2-O4-C5 -180°; C2-O4-C5-C6 -2°; C6-C7-C8-N9 0°; C7-C8-N9-H17 3°", "relative_energy_kcal_per_mol": 3.64}
{"conformer": "3", "shape": "C1-C2-O4-C5 -15°; C2-O4-C5-C6 135°; C6-C7-C8-N9 180°; C7-C8-N9-H17 -3°", "relative_energy_kcal_per_mol": 3.81}
{"conformer": "4", "shape": "C1-C2-O4-C5 -13°; C2-O4-C5-C6 135°; C6-C7-C8-N9 18°; C7-C8-N9-H17 174°", "relative_energy_kcal_per_mol": 7.76}

CC(=O)Oc1ccc(CCl)o1

{"conformer": "1", "shape": "C1-C2-O4-C5 -180°; C2-O4-C5-C6 -3°; C7-C8-C9-Cl10 104°", "relative_energy_kcal_per_mol": 0.00}
{"conformer": "2", "shape": "C1-C2-O4-C5 178°; C2-O4-C5-C6 106°; C7-C8-C9-Cl10 105°", "relative_energy_kcal_per_mol": 0.31}
{"conformer": "3", "shape": "C1-C2-O4-C5 -3°; C2-O4-C5-C6 109°; C7-C8-C9-Cl10 -105°", "relative_energy_kcal_per_mol": 2.83}
{"conformer": "4", "shape": "C1-C2-O4-C5 -1°; C2-O4-C5-C6 106°; C7-C8-C9-Cl10 103°", "relative_energy_kcal_per_mol": 3.71}

CP(C)[C@@]1(Cl)CNCC[C@@H]1Br

{"conformer": "1", "shape": "C1-P2-C4-Cl5 -64°; P2 on C4 equatorial; Cl5 on C4 axial; Br11 on C10 equatorial", "relative_energy_kcal_per_mol": 0.00}
{"conformer": "2", "shape": "C1-P2-C4-Cl5 177°; P2 on C4 equatorial; Cl5 on C4 axial; Br11 on C10 equatorial", "relative_energy_kcal_per_mol": 1.25}
{"conformer": "3", "shape": "C1-P2-C4-Cl5 39°; P2 on C4 axial; Cl5 on C4 equatorial; Br11 on C10 axial", "relative_energy_kcal_per_mol": 1.91}
{"conformer": "4", "shape": "C1-P2-C4-Cl5 54°; P2 on C4 equatorial; Cl5 on C4 axial; Br11 on C10 equatorial", "relative_energy_kcal_per_mol": 2.10}
{"conformer": "5", "shape": "C1-P2-C4-Cl5 -82°; P2 on C4 equatorial; Cl5 on C4 axial; Br11 on C10 equatorial", "relative_energy_kcal_per_mol": 3.74}

CP(C)[C@@]1(Cl)CNCC[C@H]1Br

{"conformer": "1", "shape": "C1-P2-C4-Cl5 83°; P2 on C4 equatorial; Cl5 on C4 axial; Br11 on C10 axial", "relative_energy_kcal_per_mol": 0.00}
{"conformer": "2", "shape": "C1-P2-C4-Cl5 151°; P2 on C4 axial; Cl5 on C4 equatorial; Br11 on C10 equatorial", "relative_energy_kcal_per_mol": 0.02}
{"conformer": "3", "shape": "C1-P2-C4-Cl5 53°", "relative_energy_kcal_per_mol": 0.93}
{"conformer": "4", "shape": "C1-P2-C4-Cl5 -78°", "relative_energy_kcal_per_mol": 3.06}
{"conformer": "5", "shape": "C1-P2-C4-Cl5 54°", "relative_energy_kcal_per_mol": 3.90}

C=Cc1cc(CC)c(C)c(C(C)(C)C)c1

{"conformer": "1", "shape": "C1-C2-C3-C4 -3°; C4-C5-C6-C7 90°; C8-C10-C11-C12 66°", "relative_energy_kcal_per_mol": 0.00}
{"conformer": "2", "shape": "C1-C2-C3-C4 180°; C4-C5-C6-C7 90°; C8-C10-C11-C12 66°", "relative_energy_kcal_per_mol": 0.04}
{"conformer": "3", "shape": "C1-C2-C3-C4 2°; C4-C5-C6-C7 -2°; C8-C10-C11-C12 -178°", "relative_energy_kcal_per_mol": 0.33}
{"conformer": "4", "shape": "C1-C2-C3-C4 179°; C4-C5-C6-C7 -101°; C8-C10-C11-C12 68°", "relative_energy_kcal_per_mol": 0.42}